**Enthalpies of homolysis of CCCN=CCC(=O)O, computed (gas phase, 298.15 K, machine-learned potential, ±0.02 eV)**

bond,radicals formed,enthalpy of homolysis (eV)
C-N,[CH2]CC + [N]=CCC(=O)O,3.386
C-C,ethyl radical ([CH2]C) + [CH2]N=CCC(=O)O,3.447
C-C,[CH2]C=NCCC + O=[C]O,3.570
C-H,CCCN=C[CH]C(=O)O + hydrogen atom ([H]),3.749
C-C,[CH]=NCCC + [CH2]C(=O)O,3.771
C-H,CC[CH]N=CCC(=O)O + hydrogen atom ([H]),3.793
C-C,methyl radical ([CH3]) + [CH2]CN=CCC(=O)O,3.941
C-H,CCCN=[C]CC(=O)O + hydrogen atom ([H]),4.286
C-H,C[CH]CN=CCC(=O)O + hydrogen atom ([H]),4.337
C-H,[CH2]CCN=CCC(=O)O + hydrogen atom ([H]),4.420
C-O,CCCN=CC[C]=O + hydroxyl radical ([OH]),4.817
O-H,CCCN=CCC([O])=O + hydrogen atom ([H]),4.830